Conformers of C[Si](C)(C)c1ccc([Si](C)(C)C)[nH]1, calculated (isolated molecules, atoms numbered as in the SMILES, hydrogens last, ±0.1 kcal/mol)

conformer: shape | energy above the lowest (kcal/mol)
1: C1-Si2-C5-C6 1°; C7-C8-Si9-C10 1° | 0.00
2: C1-Si2-C5-C6 -173°; C7-C8-Si9-C10 177° | 0.06